**Calculated proton affinities (gas phase, 298.15 K, from a machine-learned potential, ±2 kJ/mol)**

CCC1CCCCN1

ion formed: atom; proton affinity (kJ/mol)
CCC1CCCC[NH2+]1: N; 967

C=CCOC(S)C=C

C=CC[OH+]C(S)C=C: O; 818

CN(C)C1CCC(C(F)(F)F)CC1

C[NH+](C)C1CCC(C(F)(F)F)CC1: N; 957

COCC(C)S(C)(=O)=O

COCC(C)S(C)(=O)=[OH+]: O; 865
C[OH+]CC(C)S(C)(=O)=O: O; 863

NC(=O)C=CC=O

NC(=[OH+])C=CC=O: O; 861

CC(C)CC(=O)C=CN(C)C

CC(C)CC(=[OH+])C=CN(C)C: O; 979
CC(C)CC(=O)C=C[NH+](C)C: N; 927